# Computed isomers (isolated molecules, 298.15 K, ±0.5 kcal/mol)

## C3H5NO5

isomer: enthalpy above the lowest of these (kcal/mol)
CCC(=O)OO[N+](=O)[O-]: 170.6
O=C(CO)OC[N+](=O)[O-]: 98.6
O=C(O)COC[N+](=O)[O-]: 97.1
O=C(O)[C@H](O)C[N+](=O)[O-]: 86.3
O=C(O)CN(O)C(=O)O: 42.7
O=C(O)N(CO)C(=O)O: 0.0

## C9H18N2OS

CS[C@H]1CC[C@H](N(C)CC(N)=O)C1: 5.0
CC[C@]1(NC(C)=O)CCN[C@H]1SC: 0.0